Bond dissociation enthalpies (computed, gas phase, 298.15 K, ±0.02 eV)

OCCC1C=CNC=C1:

bond	radicals formed	bond dissociation enthalpy (eV)
C-H	OCCC1[C]=CNC=C1 + [H]	4.898
C-H	OCCC1C=[C]NC=C1 + [H]	4.843
O-H	[O]CCC1C=CNC=C1 + [H]	4.541
C-H	OC[CH]C1C=CNC=C1 + [H]	4.313
C-O	[OH] + [CH2]CC1C=CNC=C1	4.100
C-H	O[CH]CC1C=CNC=C1 + [H]	4.093
C-C	[CH2]O + [CH2]C1C=CNC=C1	3.805
N-H	OCCC1C=C[N]C=C1 + [H]	3.535
C-H	OCC[C]1C=CNC=C1 + [H]	3.070
C-C	[CH2]CO + [CH]1C=CNC=C1	2.692

C1=CC(C2CO2)C=CO1:

bond	radicals formed	bond dissociation enthalpy (eV)
C-H	[C]1=COC=CC1C1CO1 + [H]	4.932
C-H	[C]1=CC(C2CO2)C=CO1 + [H]	4.924
C-H	[CH]1OC1C1C=COC=C1 + [H]	4.500
C-H	C1=CC([C]2CO2)C=CO1 + [H]	4.460
C-H	C1=C[C](C2CO2)C=CO1 + [H]	3.165
C-C	[CH]1C=COC=C1 + [CH]1CO1	3.069

C1=CC(c2cccs2)C=CO1:

bond	radicals formed	bond dissociation enthalpy (eV)
C-H	[c]1ccc(C2C=COC=C2)s1 + [H]	5.089
C-H	[c]1ccsc1C1C=COC=C1 + [H]	5.003
C-H	[c]1csc(C2C=COC=C2)c1 + [H]	4.993
C-H	[C]1=COC=CC1c1cccs1 + [H]	4.942
C-H	[C]1=CC(c2cccs2)C=CO1 + [H]	4.930
C-C	[CH]1C=COC=C1 + [c]1cccs1	3.572
C-H	C1=C[C](c2cccs2)C=CO1 + [H]	2.886

C1=CC(c2ccncc2)C=CO1:

bond	radicals formed	bond dissociation enthalpy (eV)
C-H	[C]1=COC=CC1c1ccncc1 + [H]	4.935
C-H	[C]1=CC(c2ccncc2)C=CO1 + [H]	4.932
C-H	[c]1cnccc1C1C=COC=C1 + [H]	4.906
C-H	[c]1cc(C2C=COC=C2)ccn1 + [H]	4.646
C-C	[CH]1C=COC=C1 + [c]1ccncc1	3.344
C-H	C1=C[C](c2ccncc2)C=CO1 + [H]	2.951

C1=COC=CC1:

bond	radicals formed	bond dissociation enthalpy (eV)
C-H	[C]1=CCC=CO1 + [H]	4.929
C-H	[C]1=COC=CC1 + [H]	4.902
C-H	[CH]1C=COC=C1 + [H]	3.219

C=C(C)C1C=COC=C1:

bond	radicals formed	bond dissociation enthalpy (eV)
C-H	C=C(C)C1C=[C]OC=C1 + [H]	4.915
C-H	C=C(C)C1[C]=COC=C1 + [H]	4.915
C-H	[CH]=C(C)C1C=COC=C1 + [H]	4.850
C-C	C=[C]C1C=COC=C1 + [CH3]	4.371
C-H	[CH2]C(=C)C1C=COC=C1 + [H]	3.851
C-C	C=[C]C + [CH]1C=COC=C1	3.169
C-H	C=C(C)[C]1C=COC=C1 + [H]	2.941

C=CC1C=COC=C1:

bond	radicals formed	bond dissociation enthalpy (eV)
C-H	C=CC1[C]=COC=C1 + [H]	4.922
C-H	C=CC1C=[C]OC=C1 + [H]	4.920
C-H	[CH]=CC1C=COC=C1 + [H]	4.823
C-H	C=[C]C1C=COC=C1 + [H]	4.723
C-C	[CH]=C + [CH]1C=COC=C1	3.237
C-H	C=C[C]1C=COC=C1 + [H]	2.852

C=CCC1C=COC=C1:

bond	radicals formed	bond dissociation enthalpy (eV)
C-H	C=CCC1C=[C]OC=C1 + [H]	4.923
C-H	C=CCC1[C]=COC=C1 + [H]	4.907
C-H	[CH]=CCC1C=COC=C1 + [H]	4.825
C-H	C=[C]CC1C=COC=C1 + [H]	4.671
C-C	[CH]=C + [CH2]C1C=COC=C1	4.394
C-H	C=C[CH]C1C=COC=C1 + [H]	3.737
C-H	C=CC[C]1C=COC=C1 + [H]	3.222
C-C	[CH2]C=C + [CH]1C=COC=C1	2.151